Computed forces (±0.009 eV/Å), one bond to hydrogen stretched or pressed. Atoms in the order of the SMILES, hydrogens last

molecule	bond	relaxed length (Å)	length (Å)	force on H, away from its neighbour (eV/Å)	energy above the relaxed shape (eV)
N=C(CC1CC1)OC(F)(F)F	C3–H14	1.091	1.004	3.688	0.148